## Conformers (computed, gas phase, atoms numbered as in the SMILES, hydrogens last, machine-learned potential, ±0.004 eV)

### C#CCc1cccc(C[SiH3])c1

| conformer | shape | relative energy (eV) |
| --- | --- | --- |
| 1 | C2-C3-C4-C5 106°; C7-C8-C9-Si10 89° | 0.000 |
| 2 | C2-C3-C4-C5 69°; C7-C8-C9-Si10 -88° | 0.002 |
| 3 | C2-C3-C4-C5 88°; C7-C8-C9-Si10 87° | 0.003 |
| 4 | C2-C3-C4-C5 -80°; C7-C8-C9-Si10 88° | 0.004 |

### C#CCc1cccc(C[Si](C)(C)C)c1

| conformer | shape | relative energy (eV) |
| --- | --- | --- |
| 1 | C2-C3-C4-C5 -145°; C7-C8-C9-Si10 94°; C8-C9-Si10-C11 -176° | 0.000 |
| 2 | C2-C3-C4-C5 -3°; C7-C8-C9-Si10 -87°; C8-C9-Si10-C11 60° | 0.012 |
| 3 | C2-C3-C4-C5 -84°; C7-C8-C9-Si10 91°; C8-C9-Si10-C11 -178° | 0.022 |
| 4 | C2-C3-C4-C5 94°; C7-C8-C9-Si10 89°; C8-C9-Si10-C11 -180° | 0.031 |

### C#CCc1cccc(Cc2ccc(OC)cc2)c1

| conformer | shape | relative energy (eV) |
| --- | --- | --- |
| 1 | C2-C3-C4-C5 12°; C7-C8-C9-C10 -127°; C8-C9-C10-C11 -124°; C12-C13-O14-C15 0° | 0.000 |
| 2 | C2-C3-C4-C5 97°; C7-C8-C9-C10 119°; C8-C9-C10-C11 -65°; C12-C13-O14-C15 -180° | 0.019 |
| 3 | C2-C3-C4-C5 68°; C7-C8-C9-C10 124°; C8-C9-C10-C11 -61°; C12-C13-O14-C15 0° | 0.021 |
| 4 | C2-C3-C4-C5 61°; C7-C8-C9-C10 64°; C8-C9-C10-C11 57°; C12-C13-O14-C15 -180° | 0.023 |
| 5 | C2-C3-C4-C5 94°; C7-C8-C9-C10 -116°; C8-C9-C10-C11 -125°; C12-C13-O14-C15 1° | 0.025 |

### C#Cc1cccc(CCC(=O)O)c1

| conformer | shape | relative energy (eV) |
| --- | --- | --- |
| 1 | C6-C7-C8-C9 96°; C7-C8-C9-C10 -71°; C8-C9-C10-O11 -25°; C9-C10-O12-H22 178° | 0.000 |
| 2 | C6-C7-C8-C9 82°; C7-C8-C9-C10 71°; C8-C9-C10-O11 27°; C9-C10-O12-H22 -178° | 0.009 |
| 3 | C6-C7-C8-C9 -89°; C7-C8-C9-C10 180°; C8-C9-C10-O11 -1°; C9-C10-O12-H22 -180° | 0.019 |
| 4 | C6-C7-C8-C9 84°; C7-C8-C9-C10 -178°; C8-C9-C10-O11 0°; C9-C10-O12-H22 -180° | 0.019 |